Geometry (computed, isolated molecules, Å, at the energy minimum)

22
C6H11NO3S
N 0.5422 0.1797 -0.3343
C -1.0166 -1.4776 0.1878
C -1.4452 -0.1675 0.8448
O 3.0503 -0.1262 -0.4699
H 1.6801 -0.0288 -2.9085
H -1.4060 -0.8314 2.8952
S 2.0251 0.8153 -0.7657
H -1.7993 -1.9995 -0.3553
C -0.1463 0.6427 0.8769
H 2.8398 1.3375 -2.8534
H 0.4430 0.4065 1.7662
H -2.1365 0.3427 0.1703
C -2.0850 -0.3220 2.2107
C 0.1126 -1.0852 -0.7396
H -0.5970 -2.1658 0.9272
O 2.0420 2.1121 -0.1691
O 0.5717 -1.7112 -1.6625
H -0.3014 1.7165 0.8362
C 1.8799 0.9606 -2.5081
H -3.0010 -0.9074 2.1458
H 1.0833 1.6618 -2.7353
H -2.3358 0.6473 2.6405
SMILES: C[C@@H]1CC(=O)N(S(C)(=O)=O)C1

25
C6H12N6O
O 0.6411 1.0709 -3.7667
C 0.2158 0.5754 0.5950
H 1.4938 1.5014 -3.6724
C 0.2206 2.0513 0.9541
N -1.1121 0.1981 0.0977
H -1.4448 0.0521 -3.3153
N 1.5476 -2.0387 0.2951
N -3.1454 -0.3924 0.2206
H -0.4980 2.2531 1.7473
H 1.4536 -2.9888 -0.0357
H -0.3559 -2.1222 1.1199
H -0.0734 -0.1523 2.6004
H 1.2120 2.3403 1.3000
N -2.1082 -0.1108 0.9423
H -0.0306 2.6573 0.0852
H 1.6003 0.0061 2.0860
C -1.5941 0.1008 -1.1530
C -0.9225 0.3540 -2.4142
H 0.9017 -2.3591 2.3196
C 0.6065 -0.3165 1.7645
N 0.2148 0.9330 -2.4510
H 2.5094 -1.9312 0.5919
N -2.8611 -0.2736 -1.0922
H 0.8882 0.3883 -0.2366
C 0.6407 -1.7966 1.4176
SMILES: C[C@@H](CCN)n1nnnc1/C=N/O

25
C6H12N6O
C -2.0553 -0.0610 -0.2442
N -2.9517 -1.6113 -1.9065
H 0.8347 2.5396 0.8407
H 3.1158 0.4035 0.5803
H -4.1618 -0.8063 -0.6385
C 1.1194 -0.2216 1.0904
O -4.1951 -1.4352 -1.3925
N -2.7968 1.1116 1.3881
N -3.1626 0.2498 0.4150
H 0.5837 -1.1645 1.2307
H 0.5015 0.0807 -0.9328
H -1.0091 -1.1581 -1.8263
H 2.2864 -2.2153 -0.4010
H 3.5557 -1.3321 -0.8845
H 1.9472 2.0053 -0.4317
C -1.9700 -0.9711 -1.3702
C 2.5626 -0.5252 0.7177
N -1.5254 1.3302 1.3411
H 1.0785 0.3149 2.0398
N -1.0358 0.6098 0.3182
C 0.9085 2.0173 -0.1108
N 2.6072 -1.2659 -0.5430
H 3.0342 -1.0528 1.5521
C 0.3979 0.5932 0.0209
H 0.3304 2.5645 -0.8528
SMILES: C[C@@H](CCN)n1nnnc1/C=N\O

36
C11H17NO5S2
H -0.5782 3.9731 -1.3459
O 0.0411 -4.5670 -1.8618
H -0.6135 0.5030 -2.3298
C 0.3210 2.1738 -1.3421
O 0.1026 -2.3833 -2.3743
C -0.5792 1.5884 -2.4030
H 2.8839 0.6072 2.0523
H 2.1829 1.9036 1.0526
C -2.9236 0.8566 2.0708
C 0.7018 -1.6111 0.6069
O -0.1662 1.7860 -0.0094
C 1.9043 -3.3252 -1.1059
H 1.3368 1.7857 -1.4308
C -1.1272 -0.3892 0.4657
H 2.5222 -2.5103 -1.4700
H -1.4447 -0.2450 3.1868
H 3.8378 1.3228 0.7301
H -3.0948 -0.8220 3.4172
O -0.6630 -1.6545 0.6927
H -2.3308 1.7600 1.9377
C 2.8418 1.0352 1.0505
S -2.8303 -0.0969 0.5245
C -0.0787 0.4583 0.2388
H -2.5653 0.6831 4.1859
H -0.8153 -4.4707 -2.2975
C -2.4831 0.0688 3.2888
H -3.9719 1.1480 2.1405
H 2.4225 -4.2777 -1.1895
S 1.5898 -3.0892 0.6764
H 0.9152 3.9837 -0.6735
O 2.3861 0.0536 0.1175
H -1.5899 1.9787 -2.2824
C 1.1079 -0.3345 0.3413
H -0.2036 1.8623 -3.3862
C 0.6059 -3.3467 -1.8574
N 0.3556 3.5914 -1.4172
SMILES: CCSc1oc(SCC(=O)O)c(OC)c1O[C@@H](C)N

18
C6H9NOS
H 1.1060 -0.8563 1.8076
S -0.6760 3.3678 0.5768
H -1.0482 -1.8869 -0.7802
N -0.2213 1.7487 0.5556
O 0.1148 1.4852 2.8240
H -1.4361 0.6467 -0.7737
H 0.3772 -3.2060 -2.2382
C 0.2671 -0.4092 1.2824
H -0.0043 1.3886 -1.5063
H -0.6363 -0.9574 1.5617
H 1.4786 -0.1608 -0.4744
C -0.0185 -1.5863 -0.9511
C -0.3813 0.8936 -0.6148
H 1.7843 -2.0457 -1.9392
C 0.7535 -2.3174 -1.7532
C 0.4305 -0.3546 -0.2395
H -1.9578 3.2162 0.9551
C 0.0680 1.0338 1.7073
SMILES: C=C[C@@H]1CC(=O)N(S)C1

27
C10H15FO
C -1.9299 0.6672 2.5152
H -0.6848 -2.0929 -0.7010
H -0.0525 3.4251 0.6158
H 1.8332 -0.5737 -3.1791
H -2.1508 0.9561 -1.4630
H 2.6023 -0.3225 -1.6204
C 0.1222 1.9570 2.1042
C 0.4021 3.1338 1.5505
C 0.0153 -1.4028 -1.1631
F -2.6904 -0.4170 2.0937
H 0.7212 -3.9481 -1.0887
H 1.0916 3.8167 2.0244
H -2.2143 -0.3634 -0.2856
C 2.2630 -1.0884 -2.3190
H 0.3694 0.6150 -1.6655
H -0.2812 0.0166 1.3363
H 3.1270 -1.6573 -2.6537
H -1.5179 0.4198 3.4938
O -1.3654 1.4413 0.3101
H 2.3636 -3.7729 -1.9214
H -2.5899 1.5298 2.5916
C -0.8251 0.9511 1.5185
C 1.4588 -3.3091 -1.5548
C -1.5922 0.4403 -0.6830
C 1.2522 -1.9897 -1.6750
H 0.5833 1.6731 3.0434
C -0.3107 -0.1049 -1.2244
SMILES: C=C[C@@H](CF)OC/C=C/C(=C)C